Computed reaction enthalpies from bond strengths (gas phase, 298.15 K, bond dissociation enthalpies in kJ/mol, machine-learned potential, ±3 kJ/mol)

CC(=O)NCc1cccc(C(=O)OO)c1 + ammonia, N → acetamide, CC(N)=O + NCc1cccc(C(=O)OO)c1; broken C-N in CC(=O)NCc1cccc(C(=O)OO)c1 404, N-H in ammonia, N 449; formed C-N in acetamide, CC(N)=O 410, N-H in NCc1cccc(C(=O)OO)c1 419; ΔH 853 - 829 = 24 kJ/mol

CC(=O)OCc1cccc(P(=O)(O)O)c1 + water, O → phosphoric acid, O=P(O)(O)O + CC(=O)OCc1ccccc1; broken P-C in CC(=O)OCc1cccc(P(=O)(O)O)c1 431, O-H in water, O 496; formed P-O in phosphoric acid, O=P(O)(O)O 516, C-H in CC(=O)OCc1ccccc1 471; ΔH 927 - 987 = -60 kJ/mol

CC(=O)Oc1cccc(CCc2ccccc2)c1 + chloromethane, CCl → CCCc1ccccc1 + CC(=O)Oc1cccc(Cl)c1; broken C-C in CC(=O)Oc1cccc(CCc2ccccc2)c1 442, C-Cl in chloromethane, CCl 350; formed C-C in CCCc1ccccc1 377, C-Cl in CC(=O)Oc1cccc(Cl)c1 404; ΔH 792 - 781 = 11 kJ/mol